## Calculated enthalpies of isomers (gas phase, 298.15 K)

### C17H26N4O (±1.3 kJ/mol)

isomer	ΔH relative to the lowest isomer listed (kJ/mol)
N[C@@]12CCCCN[C@@H]1CC[C@@H](NC(=O)c1ccccc1)CN2	0
N[C@@]12CCCCN[C@H]1CC[C@@H](NC(=O)c1ccccc1)CN2	0
N[C@@]12CCCCN[C@@H]1CC[C@H](NC(=O)c1ccccc1)CN2	13
N[C@@]12CCCCN[C@H]1CC[C@H](NC(=O)c1ccccc1)CN2	16

### C11H23N3O5SSi (±1.3 kJ/mol)

isomer	ΔH relative to the lowest isomer listed (kJ/mol)
C[Si](C)(C)[C@@H]1C[C@@H]2[C@@H]1OCN[C@@H]2S(=O)(=O)[C@H](O)NC(N)=O	42
C[Si](C)(C)[C@@H]1C[C@@H]2[C@@H]1OCN[C@@H]2S(=O)(=O)[C@@H](O)NC(N)=O	48
C[Si](C)(C)[C@@H]1C[C@@H]2[C@H]1OCN[C@@H]2S(=O)(=O)[C@@H](O)NC(N)=O	0
C[Si](C)(C)[C@@H]1C[C@@H]2[C@@H]1OCN[C@H]2S(=O)(=O)[C@@H](O)NC(N)=O	36

### C9H11NO3S (±1 kJ/mol)

isomer	ΔH relative to the lowest isomer listed (kJ/mol)
CS(=O)(=O)C/C(O)=C\c1ccncc1	10
CS(=O)(=O)C/C(O)=C/c1ccncc1	0

### C15H28N6O (±4 kJ/mol)

isomer	ΔH relative to the lowest isomer listed (kJ/mol)
C[C@@H](N)[C@H]1N[C@@H](N)[C@@H](Cn2cccc2)[C@H]2NC[C@H](NO)C[C@@H]21	120
CO[C@@H]1CNC[C@H]2[C@H](CN)CC[C@@H](CNc3cnc[nH]3)[C@]12N	10
CC(C)(C)C1(NC(=O)NCNC2(C#N)CNCNC2)CCC1	0